Bonds broken and formed (computed, gas phase, 298.15 K, bond dissociation enthalpies in kJ/mol, machine-learned potential, ±1.9 kJ/mol)

CSCOC(=O)CN + hydrogen ([H][H]) -> methanethiol (CS) + COC(=O)CN; broken S-C in CSCOC(=O)CN 301, H-H in hydrogen ([H][H]) 435; formed S-H in methanethiol (CS) 360, C-H in COC(=O)CN 416; ΔH 736 - 776 = -40 kJ/mol